Relaxed molecules, calculated positions (bohr). Atoms in the order of the SMILES, hydrogens last

## CC[C@@H]1C(=O)NC(=O)[C@H]1C1CC1

atom  x (bohr)  y (bohr)  z (bohr)
C1    -2.545    -3.959    1.633
C2    0.315     -3.763    1.413
C3    1.148     -1.748    -0.484
C4    3.998     -1.869    -0.807
O5    5.231     -3.621    -1.582
N6    4.989     0.403     0.029
C7    3.198     2.134     0.833
O8    3.665     4.179     1.717
C9    0.604     0.986     0.333
C10   -0.773    2.525     -1.630
C11   -2.125    4.886     -0.852
C12   -3.614    2.584     -1.610
H13   -3.386    -4.429    -0.187
H14   -3.076    -5.422    2.977
H15   -3.380    -2.189    2.275
H16   1.106     -5.570    0.817
H17   1.141     -3.328    3.257
H18   0.285     -2.157    -2.314
H19   6.858     0.748     0.097
H20   -0.458    1.057     2.101
H21   0.124     2.548     -3.470
H22   -2.093    6.473     -2.131
H23   -2.065    5.380     1.126
H24   -4.567    1.539     -0.137
H25   -4.584    2.614     -3.404

## CS(=O)(=O)C/N=C/c1ccc([N+](=O)[O-])cc1

N6=C7 E: C5 and C8 on opposite sides

atom  x (bohr)  y (bohr)  z (bohr)
C1    -1.631    2.773     6.737
S2    -2.159    5.068     4.382
O3    -3.735    7.024     5.392
O4    0.218     5.674     3.233
C5    -4.010    3.428     2.058
N6    -2.682    1.231     1.163
C7    -1.376    1.528     -0.838
C8    0.154     -0.527    -1.900
C9    1.627     -0.048    -4.032
C10   3.107     -1.943    -5.085
C11   3.071     -4.306    -3.961
N12   4.628     -6.326    -5.058
O13   4.545     -8.402    -4.048
O14   5.903     -5.806    -6.911
C15   1.620     -4.842    -1.840
C16   0.159     -2.933    -0.810
H17   -0.418    3.672     8.131
H18   -3.428    2.246     7.575
H19   -0.690    1.162     5.881
H20   -4.345    4.884     0.625
H21   -5.784    2.907     2.955
H22   -1.325    3.330     -1.849
H23   1.623     1.817     -4.867
H24   4.269     -1.620    -6.727
H25   1.661     -6.718    -1.043
H26   -0.997    -3.274    0.838

## C#C/C=C\Cc1ccc(F)cc1

C3=C4 Z: C2 and C5 on the same side

atom  x (bohr)  y (bohr)  z (bohr)
C1    2.830     6.620     2.735
C2    0.757     5.842     2.180
C3    -1.708    4.936     1.575
C4    -2.171    3.178     -0.192
C5    -0.199    1.899     -1.762
C6    -0.008    -0.882    -1.144
C7    0.718     -1.644    1.274
C8    0.908     -4.187    1.892
C9    0.351     -5.962    0.053
F10   0.527     -8.427    0.640
C11   -0.380    -5.285    -2.358
C12   -0.554    -2.725    -2.939
H13   4.653     7.310     3.211
H14   -3.261    5.732     2.641
H15   -4.110    2.590     -0.481
H16   -0.669    2.112     -3.759
H17   1.621     2.816     -1.452
H18   1.138     -0.227    2.690
H19   1.476     -4.802    3.754
H20   -0.797    -6.731    -3.736
H21   -1.119    -2.163    -4.822

## N#C[C@@H]([SiH3])Cc1ccc(C(F)(F)F)cc1

C3 [C@@H]: H16, Si4, C5 clockwise seen from C2

atom  x (bohr)  y (bohr)  z (bohr)
N1    4.451     -0.666    4.695
C2    3.768     -1.816    2.963
C3    2.861     -3.353    0.866
Si4   3.963     -6.734    1.308
C5    -0.047    -3.192    0.627
C6    -0.934    -0.575    -0.035
C7    -1.209    0.132     -2.560
C8    -1.940    2.568     -3.199
C9    -2.403    4.323     -1.300
C10   -3.098    6.981     -1.990
F11   -4.409    7.085     -4.147
F12   -4.497    8.090     -0.201
F13   -1.041    8.427     -2.314
C14   -2.138    3.648     1.224
C15   -1.408    1.205     1.847
H16   3.723     -2.627    -0.864
H17   3.121     -8.172    -0.926
H18   2.776     -7.762    3.605
H19   6.734     -6.798    1.518
H20   -0.646    -4.515    -0.834
H21   -0.898    -3.803    2.403
H22   -0.866    -1.241    -4.036
H23   -2.168    3.097     -5.158
H24   -2.505    5.019     2.691
H25   -1.193    0.686     3.812

## Cc1ccc(CCCc2ccccc2)cc1

atom  x (bohr)  y (bohr)  z (bohr)
C1    7.109     5.834     1.462
C2    5.595     3.460     1.095
C3    5.569     1.582     2.947
C4    4.156     -0.606    2.637
C5    2.715     -1.000    0.458
C6    1.154     -3.357    0.137
C7    -0.842    -3.709    2.200
C8    -2.752    -1.541    2.346
C9    -4.232    -1.197    -0.060
C10   -3.900    0.938     -1.564
C11   -5.233    1.229     -3.815
C12   -6.926    -0.622    -4.591
C13   -7.285    -2.757    -3.098
C14   -5.948    -3.038    -0.856
C15   2.756     0.868     -1.393
C16   4.176     3.063     -1.081
H17   6.348     6.960     3.011
H18   7.088     6.997     -0.235
H19   9.070     5.401     1.919
H20   6.675     1.836     4.650
H21   4.180     -2.031    4.106
H22   2.393     -5.009    0.130
H23   0.227     -3.300    -1.705
H24   0.086     -3.896    4.035
H25   -1.841    -5.482    1.858
H26   -1.762    0.214     2.789
H27   -4.052    -1.910    3.906
H28   -2.580    2.381     -0.969
H29   -4.949    2.900     -4.954
H30   -7.966    -0.401    -6.333
H31   -8.614    -4.197    -3.678
H32   -6.244    -4.703    0.298
H33   1.658     0.603     -3.099
H34   4.172     4.484     -2.555

## C=CCCOCO

atom  x (bohr)  y (bohr)  z (bohr)
C1    -1.617    5.276     -1.806
C2    -0.338    3.535     -0.512
C3    -1.548    1.577     1.132
C4    -0.916    -1.095    0.318
O5    1.736     -1.441    0.584
C6    2.555     -3.806    -0.238
O7    1.715     -5.795    1.301
H8    -0.662    6.650     -2.975
H9    -3.658    5.378     -1.716
H10   1.705     3.478     -0.638
H11   -0.914    1.810     3.084
H12   -3.596    1.810     1.109
H13   -1.925    -2.467    1.479
H14   -1.446    -1.398    -1.660
H15   1.820     -4.226    -2.120
H16   4.610     -3.698    -0.278
H17   2.479     -5.586    2.934

## Br[C@@H]1C[C@@H]1/C=C/C1CCC1

C5=C6 E: C4 and C7 on opposite sides

atom  x (bohr)  y (bohr)  z (bohr)
Br1   -4.760    -4.184    -3.218
C2    -1.407    -5.476    -3.517
C3    0.152     -5.835    -1.193
C4    0.831     -3.784    -3.049
C5    0.513     -1.076    -2.423
C6    0.567     -0.104    -0.100
C7    0.221     2.614     0.502
C8    2.184     3.937     2.229
C9    -0.005    5.439     3.435
C10   -1.815    3.365     2.471
H11   -1.300    -6.848    -5.021
H12   1.328     -7.499    -1.082
H13   -0.691    -5.239    0.567
H14   2.406     -4.190    -4.297
H15   0.224     0.181     -4.020
H16   0.865     -1.353    1.505
H17   -0.044    3.703     -1.229
H18   3.713     4.969     1.323
H19   2.980     2.584     3.566
H20   -0.319    7.218     2.448
H21   0.064     5.795     5.457
H22   -3.667    3.913     1.768
H23   -2.040    1.870     3.872

## CC(=O)COC(=O)/C=C/B(O)O

C8=C9 E: C6 and B10 on opposite sides

atom  x (bohr)  y (bohr)  z (bohr)
C1    3.607     -6.971    -0.234
C2    2.882     -4.232    -0.025
O3    4.044     -2.545    -1.022
C4    0.545     -3.716    1.563
O5    -0.268    -1.180    1.363
C6    -1.328    -0.619    -0.887
O7    -1.715    -2.184    -2.499
C8    -1.988    2.081     -1.151
C9    -1.378    3.877     0.526
B10   -2.084    6.706     0.107
O11   -1.307    8.395     1.895
O12   -3.427    7.326     -2.006
H13   2.282     -7.905    -1.505
H14   5.507     -7.137    -0.990
H15   3.482     -7.911    1.595
H16   1.006     -4.014    3.547
H17   -0.953    -5.020    1.015
H18   -2.998    2.522     -2.873
H19   -0.342    3.322     2.200
H20   -1.755    10.121    1.583
H21   -3.811    9.082     -2.205